Electron affinities of radicals, computed (isolated molecules, 298.15 K, ±0.5 kcal/mol)

radical: anion, electron affinity (kcal/mol)
[NH]Cc1ccc2cc(F)oc2c1: [NH-]Cc1ccc2cc(F)oc2c1, 26.6
[CH2]C(=O)OC(O)COC: [CH2-]C(=O)OC(O)COC, 50.9
CP(C)c1nnc([CH]C(=O)c2cnc3c(n2)CC3)[nH]1: CP(C)c1nnc([CH-]C(=O)c2cnc3c(n2)CC3)[nH]1, 66.7
CP(C)C1=NN=C(CC(=O)c2cnc3c(n2)CC3)[N]1: CP(C)c1nnc(CC(=O)c2cnc3c(n2)CC3)[n-]1, 78.6
CC(C)CC(=N[O])C1CO1: CC(C)CC(=N[O-])C1CO1, 43.2
COC(C)(OC1CCC1F)S(=O)(=O)[N]c1nccs1: COC(C)(OC1CCC1F)S(=O)(=O)[N-]c1nccs1, 78.5
[C]#CCC(C)(C)S: [C-]#CCC(C)(C)S, 74.6
C#CCC(C)(C)[S]: C#CCC(C)(C)[S-], 53.9
CCCN=C([CH]S(C)=O)OC: CCCN=C([CH-]S(C)=O)OC, 55.9
[CH2]S(=O)CC(=NCCC)OC: [CH2-]S(=O)CC(=NCCC)OC, 45.9